## Bond lengths and angles (calculated, isolated molecules, atoms numbered as in the SMILES, hydrogens last)

### C#C[C@H]1CCS[C@@]1(C)N(C)CCCCc1cncnn1

| bond | length (Å) |
| --- | --- |
| C1#C2 | 1.206 |
| C2-C3 | 1.465 |
| C3-C4 | 1.533 |
| C4-C5 | 1.521 |
| C5-S6 | 1.820 |
| S6-C7 | 1.855 |
| C7-C8 | 1.531 |
| C7-N9 | 1.462 |
| N9-C10 | 1.456 |
| N9-C11 | 1.463 |
| C11-C12 | 1.526 |
| C12-C13 | 1.528 |
| C13-C14 | 1.532 |
| C14-C15 | 1.494 |
| C15:C16 | 1.406 |
| C16:N17 | 1.319 |
| N17:C18 | 1.344 |
| C18:N19 | 1.323 |
| N19:N20 | 1.340 |
| C7-C3 | 1.550 |
| N20:C15 | 1.327 |
| C1-H21 | 1.063 |
| C3-H22 | 1.092 |
| C4-H23 | 1.089 |
| C4-H24 | 1.089 |
| C5-H25 | 1.087 |
| C5-H26 | 1.089 |
| C8-H27 | 1.092 |
| C8-H28 | 1.088 |
| C8-H29 | 1.087 |
| C10-H30 | 1.088 |
| C10-H31 | 1.099 |
| C10-H32 | 1.087 |
| C11-H33 | 1.100 |
| C11-H34 | 1.091 |
| C12-H35 | 1.092 |
| C12-H36 | 1.093 |
| C13-H37 | 1.092 |
| C13-H38 | 1.094 |
| C14-H39 | 1.090 |
| C14-H40 | 1.090 |
| C16-H41 | 1.085 |
| C18-H42 | 1.081 |

| angle | value (degrees) |
| --- | --- |
| C1-C2-C3 | 176.1 |
| C2-C3-C4 | 109.3 |
| C2-C3-C7 | 113.0 |
| C4-C3-C7 | 106.5 |
| C3-C4-C5 | 106.2 |
| C4-C5-S6 | 105.8 |
| C5-S6-C7 | 95.3 |
| S6-C7-C8 | 109.3 |
| S6-C7-N9 | 108.7 |
| S6-C7-C3 | 103.7 |
| C8-C7-N9 | 113.1 |
| C8-C7-C3 | 110.1 |
| N9-C7-C3 | 111.6 |
| C7-N9-C10 | 113.6 |

### C#C[C@H]1CCS[C@H]1C(=O)OC

| bond | length (Å) |
| --- | --- |
| C1#C2 | 1.205 |
| C2-C3 | 1.460 |
| C3-C4 | 1.532 |
| C4-C5 | 1.525 |
| C5-S6 | 1.830 |
| S6-C7 | 1.823 |
| C7-C8 | 1.512 |
| C8=O9 | 1.204 |
| C8-O10 | 1.340 |
| O10-C11 | 1.433 |
| C7-C3 | 1.536 |
| C1-H12 | 1.061 |
| C3-H13 | 1.093 |
| C4-H14 | 1.089 |
| C4-H15 | 1.087 |
| C5-H16 | 1.088 |
| C5-H17 | 1.086 |
| C7-H18 | 1.087 |
| C11-H19 | 1.086 |
| C11-H20 | 1.087 |
| C11-H21 | 1.084 |

| angle | value (degrees) |
| --- | --- |
| C1-C2-C3 | 179.5 |
| C2-C3-C4 | 114.0 |
| C2-C3-C7 | 112.9 |
| C4-C3-C7 | 106.5 |
| C3-C4-C5 | 106.5 |
| C4-C5-S6 | 107.2 |
| C5-S6-C7 | 94.5 |
| S6-C7-C8 | 109.0 |
| S6-C7-C3 | 104.8 |
| C8-C7-C3 | 113.7 |
| C7-C8-O9 | 125.8 |
| C7-C8-O10 | 110.4 |
| O9-C8-O10 | 123.8 |
| C8-O10-C11 | 114.2 |

### C#C[C@H]1CCS[C@H]1N

| bond | length (Å) |
| --- | --- |
| C1#C2 | 1.205 |
| C2-C3 | 1.463 |
| C3-C4 | 1.528 |
| C4-C5 | 1.525 |
| C5-S6 | 1.822 |
| S6-C7 | 1.857 |
| C7-N8 | 1.434 |
| C7-C3 | 1.536 |
| C1-H9 | 1.062 |
| C3-H10 | 1.091 |
| C4-H11 | 1.089 |
| C4-H12 | 1.091 |
| C5-H13 | 1.088 |
| C5-H14 | 1.087 |
| C7-H15 | 1.088 |
| N8-H16 | 1.010 |
| N8-H17 | 1.013 |

| angle | value (degrees) |
| --- | --- |
| C1-C2-C3 | 178.6 |
| C2-C3-C4 | 111.1 |
| C2-C3-C7 | 111.3 |
| C4-C3-C7 | 105.7 |
| C3-C4-C5 | 106.7 |
| C4-C5-S6 | 105.6 |
| C5-S6-C7 | 94.5 |
| S6-C7-N8 | 115.6 |
| S6-C7-C3 | 104.7 |
| N8-C7-C3 | 112.7 |

### C#C[C@H]1CCS[C@@H]1N

| bond | length (Å) |
| --- | --- |
| C1#C2 | 1.205 |
| C2-C3 | 1.462 |
| C3-C4 | 1.532 |
| C4-C5 | 1.521 |
| C5-S6 | 1.822 |
| S6-C7 | 1.847 |
| C7-N8 | 1.446 |
| C7-C3 | 1.539 |
| C1-H9 | 1.062 |
| C3-H10 | 1.090 |
| C4-H11 | 1.091 |
| C4-H12 | 1.089 |
| C5-H13 | 1.087 |
| C5-H14 | 1.088 |
| C7-H15 | 1.087 |
| N8-H16 | 1.012 |
| N8-H17 | 1.011 |

| angle | value (degrees) |
| --- | --- |
| C1-C2-C3 | 179.1 |
| C2-C3-C4 | 110.9 |
| C2-C3-C7 | 111.3 |
| C4-C3-C7 | 106.0 |
| C3-C4-C5 | 106.2 |
| C4-C5-S6 | 105.8 |
| C5-S6-C7 | 94.7 |
| S6-C7-N8 | 115.4 |
| S6-C7-C3 | 104.8 |
| N8-C7-C3 | 110.5 |

### C#C[C@H]1CCSC[C@H]1N(C(C)=O)[C@H]1CCCCSC1

| bond | length (Å) |
| --- | --- |
| C1#C2 | 1.206 |
| C2-C3 | 1.466 |
| C3-C4 | 1.540 |
| C4-C5 | 1.520 |
| C5-S6 | 1.807 |
| S6-C7 | 1.808 |
| C7-C8 | 1.528 |
| C8-N9 | 1.459 |
| N9-C10 | 1.368 |
| C10-C11 | 1.514 |
| C10=O12 | 1.222 |
| N9-C13 | 1.474 |
| C13-C14 | 1.544 |
| C14-C15 | 1.527 |
| C15-C16 | 1.525 |
| C16-C17 | 1.523 |
| C17-S18 | 1.811 |
| S18-C19 | 1.829 |
| C8-C3 | 1.546 |
| C19-C13 | 1.529 |
| C1-H20 | 1.062 |
| C3-H21 | 1.093 |
| C4-H22 | 1.091 |
| C4-H23 | 1.091 |
| C5-H24 | 1.089 |
| C5-H25 | 1.090 |
| C7-H26 | 1.089 |
| C7-H27 | 1.090 |
| C8-H28 | 1.086 |
| C11-H29 | 1.089 |
| C11-H30 | 1.084 |
| C11-H31 | 1.090 |
| C13-H32 | 1.085 |
| C14-H33 | 1.087 |
| C14-H34 | 1.093 |
| C15-H35 | 1.091 |
| C15-H36 | 1.090 |
| C16-H37 | 1.091 |
| C16-H38 | 1.094 |
| C17-H39 | 1.090 |
| C17-H40 | 1.090 |
| C19-H41 | 1.089 |
| C19-H42 | 1.084 |

| angle | value (degrees) |
| --- | --- |
| C1-C2-C3 | 176.2 |
| C2-C3-C4 | 109.3 |
| C2-C3-C8 | 114.1 |
| C4-C3-C8 | 110.3 |
| C3-C4-C5 | 112.4 |
| C4-C5-S6 | 112.4 |
| C5-S6-C7 | 98.2 |
| S6-C7-C8 | 111.2 |
| C7-C8-N9 | 112.5 |
| C7-C8-C3 | 112.0 |
| N9-C8-C3 | 113.3 |
| C8-N9-C10 | 122.3 |
| C8-N9-C13 | 118.9 |
| C10-N9-C13 | 118.4 |

### C#C[C@H]1CCSC[C@H]1N(C(C)=O)[C@@H]1CCCCSC1

| bond | length (Å) |
| --- | --- |
| C1#C2 | 1.206 |
| C2-C3 | 1.465 |
| C3-C4 | 1.538 |
| C4-C5 | 1.519 |
| C5-S6 | 1.807 |
| S6-C7 | 1.807 |
| C7-C8 | 1.527 |
| C8-N9 | 1.461 |
| N9-C10 | 1.368 |
| C10-C11 | 1.514 |
| C10=O12 | 1.223 |
| N9-C13 | 1.476 |
| C13-C14 | 1.543 |
| C14-C15 | 1.526 |
| C15-C16 | 1.524 |
| C16-C17 | 1.525 |
| C17-S18 | 1.809 |
| S18-C19 | 1.832 |
| C8-C3 | 1.546 |
| C19-C13 | 1.529 |
| C1-H20 | 1.062 |
| C3-H21 | 1.093 |
| C4-H22 | 1.092 |
| C4-H23 | 1.091 |
| C5-H24 | 1.091 |
| C5-H25 | 1.089 |
| C7-H26 | 1.089 |
| C7-H27 | 1.090 |
| C8-H28 | 1.087 |
| C11-H29 | 1.089 |
| C11-H30 | 1.084 |
| C11-H31 | 1.090 |
| C13-H32 | 1.084 |
| C14-H33 | 1.094 |
| C14-H34 | 1.088 |
| C15-H35 | 1.091 |
| C15-H36 | 1.091 |
| C16-H37 | 1.094 |
| C16-H38 | 1.091 |
| C17-H39 | 1.090 |
| C17-H40 | 1.090 |
| C19-H41 | 1.084 |
| C19-H42 | 1.089 |

| angle | value (degrees) |
| --- | --- |
| C1-C2-C3 | 179.7 |
| C2-C3-C4 | 110.9 |
| C2-C3-C8 | 112.4 |
| C4-C3-C8 | 111.2 |
| C3-C4-C5 | 112.7 |
| C4-C5-S6 | 112.1 |
| C5-S6-C7 | 97.5 |
| S6-C7-C8 | 111.2 |
| C7-C8-N9 | 112.4 |
| C7-C8-C3 | 112.0 |
| N9-C8-C3 | 112.6 |
| C8-N9-C10 | 121.8 |
| C8-N9-C13 | 119.6 |
| C10-N9-C13 | 118.5 |